Heats of reaction, calculated (gas phase, 298.15 K, ±0.8 kcal/mol)

| reaction | type | reaction enthalpy (kcal/mol) |
| --- | --- | --- |
| CC#Cc1cccc(C=CSC)c1 + 1,3-butadiene (C=CC=C) -> CC#Cc1cccc(C2CC=CCC2SC)c1 | Diels-Alder reaction with 1,3-butadiene | -37.1 |
| CC#Cc1cccc(C=CSC)c1 + bromine (BrBr) -> CC#Cc1cccc(C(Br)C(Br)SC)c1 | addition of bromine to the C=C bond | -22.9 |
| CC#Cc1cccc(C=CSC)c1 + chlorine (ClCl) -> CC#Cc1cccc(C=CSC)c1Cl + hydrogen chloride (Cl) | chlorination of the aromatic ring | -28.0 |
| CC#Cc1cccc(C=CSC)c1 + hydrogen ([H][H]) -> CC#Cc1cccc(CCSC)c1 | hydrogenation of the C=C bond | -26.0 |
| CC#Cc1cccc(C=CSC)c1 + methane (C) -> C#Cc1cccc(C=CSC)c1 + ethane (CC) | exchange of groups with methane | 7.3 |
| CC#Cc1cccc(C=CSC)c1 + hydrogen bromide (Br) -> CC#Cc1cccc(CC(Br)SC)c1 | addition of hydrogen bromide to the C=C bond | -13.8 |
| CC#Cc1cccc(C=CSC)c1 + hydrogen peroxide (OO) -> CC#Cc1cccc(C=CS(C)=O)c1 + water (O) | oxidation of the sulfur atom with hydrogen peroxide | -51.2 |
| CC#Cc1cccc(C=CSC)c1 + water (O) -> CC#Cc1cccc(C(O)CSC)c1 | addition of water to the C=C bond | -8.6 |
| CC#Cc1cccc(C=Cc2ccc(C)cc2)c1 + nitric acid (O[N+](=O)[O-]) -> CC#Cc1cccc(C=Cc2ccc(C)cc2[N+](=O)[O-])c1 + water (O) | nitration of the aromatic ring with nitric acid | -27.4 |
| CC#Cc1cccc(C=Cc2ccc(C)cc2)c1 + nitric acid (O[N+](=O)[O-]) -> CC#Cc1ccc([N+](=O)[O-])c(C=Cc2ccc(C)cc2)c1 + water (O) | nitration of the aromatic ring with nitric acid | -27.2 |
| CC#Cc1cccc(C=Cc2ccc(C)cc2)c1 + hydrogen ([H][H]) -> CC#Cc1cccc(CCc2ccc(C)cc2)c1 | hydrogenation of the C=C bond | -24.5 |
| CC#Cc1cccc(C=Cc2ccc(C)cc2)c1 + chlorine (ClCl) -> CC#Cc1cccc(C=Cc2ccc(CCl)cc2)c1 + hydrogen chloride (Cl) | chlorination of a saturated carbon | -27.2 |
| CC#Cc1cccc(C=Cc2ccc(C)cc2)c1 + hydrogen chloride (Cl) -> CC#Cc1cccc(C(Cl)Cc2ccc(C)cc2)c1 | addition of hydrogen chloride to the C=C bond | -10.5 |
| CC#Cc1cccc(C=Cc2ccc(C)cc2)c1 + water (O) -> CC#Cc1cccc(CC(O)c2ccc(C)cc2)c1 | addition of water to the C=C bond | -6.1 |
| CC#Cc1cccc(C=Cc2ccc(C)cc2)c1 + hydrogen bromide (Br) -> CC#Cc1cccc(CC(Br)c2ccc(C)cc2)c1 | addition of hydrogen bromide to the C=C bond | -12.8 |
| CC#Cc1cccc(C=Cc2ccc(C)cc2)c1 + hydrogen chloride (Cl) -> CC#Cc1cccc(CC(Cl)c2ccc(C)cc2)c1 | addition of hydrogen chloride to the C=C bond | -10.6 |
| CC(=O)C=Cc1cccc(CO)c1 + hydrogen cyanide (C#N) -> CC(O)(C#N)C=Cc1cccc(CO)c1 | addition of hydrogen cyanide to the carbonyl group | -8.2 |
| CC(=O)C=Cc1cccc(CO)c1 + bromine (BrBr) -> CC(=O)C(Br)C(Br)c1cccc(CO)c1 | addition of bromine to the C=C bond | -22.5 |
| CC(=O)C=Cc1cccc(CO)c1 + nitric acid (O[N+](=O)[O-]) -> CC(=O)C=Cc1cc(CO)ccc1[N+](=O)[O-] + water (O) | nitration of the aromatic ring with nitric acid | -26.4 |
| CC(=O)C=Cc1cccc(CO)c1 + chlorine (ClCl) -> O=C(C=Cc1cccc(CO)c1)CCl + hydrogen chloride (Cl) | chlorination of a saturated carbon | -24.4 |
| CC(=O)C=Cc1cccc(CO)c1 + hydrogen bromide (Br) -> CC(=O)C(Br)Cc1cccc(CO)c1 | addition of hydrogen bromide to the C=C bond | -12.0 |
| CC(=O)C=Cc1cccc(CO)c1 + nitric acid (O[N+](=O)[O-]) -> CC(=O)C=Cc1cc(CO)cc([N+](=O)[O-])c1 + water (O) | nitration of the aromatic ring with nitric acid | -29.6 |
| CC(=O)C=Cc1cccc(CO)c1 + water (O) -> CC(=O)CC(O)c1cccc(CO)c1 | addition of water to the C=C bond | -8.0 |
| CC(=O)C=Cc1cccc(CO)c1 + hydrogen chloride (Cl) -> CC(=O)CC(Cl)c1cccc(CO)c1 | addition of hydrogen chloride to the C=C bond | -10.3 |
| CC(=O)C=Cc1ccccc1 + hydrogen ([H][H]) -> CC(O)C=Cc1ccccc1 | hydrogenation of the C=O bond | -11.9 |
| CC(=O)C=Cc1ccccc1 + hydrogen bromide (Br) -> CC(=O)CC(Br)c1ccccc1 | addition of hydrogen bromide to the C=C bond | -12.0 |
| CC(=O)C=Cc1ccccc1 + water (O) -> CC(O)(O)C=Cc1ccccc1 | hydration of the carbonyl group | -2.5 |
| CC(=O)C=Cc1ccccc1 + bromine (BrBr) -> CC(=O)C(Br)C(Br)c1ccccc1 | addition of bromine to the C=C bond | -22.2 |
| CC(=O)C=Cc1ccccc1 + 1,3-butadiene (C=CC=C) -> CC(=O)C1CC=CCC1c1ccccc1 | Diels-Alder reaction with 1,3-butadiene | -35.7 |
| CC(=O)C=Cc1ccccc1 + hydrogen bromide (Br) -> CC(=O)C(Br)Cc1ccccc1 | addition of hydrogen bromide to the C=C bond | -12.0 |
| CC(=O)C=Cc1ccccc1 + hydrogen chloride (Cl) -> CC(=O)C(Cl)Cc1ccccc1 | addition of hydrogen chloride to the C=C bond | -9.5 |
| CC(=O)C=Cc1ccccc1 + nitric acid (O[N+](=O)[O-]) -> CC(=O)C=Cc1cccc([N+](=O)[O-])c1 + water (O) | nitration of the aromatic ring with nitric acid | -29.8 |